## Electron affinities of radicals, calculated (isolated molecules, 298.15 K, ±0.02 eV)

radical,anion,electron affinity (eV)
CC(=O)[C]1C=C(CC(=O)O)C1,CC(=O)[C-]1C=C(CC(=O)O)C1,1.575
COC(=O)[C]1CCN(C=O)C1,COC(=O)[C-]1CCN(C=O)C1,1.970
[CH2]C(=O)C1C=C(CC(=O)O)C1,[CH2-]C(=O)C1C=C(CC(=O)O)C1,1.993
[NH]c1cnccc1Cc1ccccc1,[NH-]c1cnccc1Cc1ccccc1,2.048
[CH2]S(=O)CSC(=O)Cc1ccccc1,[CH2-]S(=O)CSC(=O)Cc1ccccc1,2.104
CC(=O)C1C=C([CH]C(=O)O)C1,CC(=O)C1C=C([CH-]C(=O)O)C1,2.240
CS(=O)[CH]SC(=O)Cc1ccccc1,CS(=O)[CH-]SC(=O)Cc1ccccc1,2.382
CS(=O)CSC(=O)[CH]c1ccccc1,CS(=O)CSC(=O)[CH-]c1ccccc1,2.796
O=C[CH]C(=O)C(=O)C[N+](=O)[O-],O=C[CH-]C(=O)C(=O)C[N+](=O)[O-],3.826
CC(=O)C1C=C(CC([O])=O)C1,CC(=O)C1C=C(CC(=O)[O-])C1,3.903